## Geometry (calculated, gas phase, Å, at the energy minimum)

19
C7H10OSi
H 1.517 2.287 -3.050
H 1.216 -1.801 1.232
C -2.259 0.607 1.884
C -0.855 0.800 1.670
Si 1.087 -0.975 -1.100
C 0.974 -0.838 0.777
H 1.721 -0.118 1.114
O -1.374 -1.300 1.137
C 1.697 1.311 -2.619
C -2.515 -0.678 1.549
H 0.095 -1.965 -1.564
C -0.365 -0.385 1.223
H -2.975 1.325 2.243
H 2.444 -1.420 -1.486
H -0.164 1.189 -1.695
C 0.782 0.684 -1.869
H -0.284 1.697 1.832
H -3.403 -1.282 1.548
H 2.660 0.862 -2.827
SMILES: C=C[SiH2]Cc1ccco1

18
C6H10OSi
C -0.091 0.171 1.990
H -0.056 -1.940 2.312
H -0.740 -1.261 -3.476
H 2.281 -0.671 0.718
C -1.315 -0.735 -2.716
H 0.661 2.506 -0.045
C 1.159 1.592 -0.374
C -0.728 -1.189 1.894
C -0.441 0.100 -1.896
H -1.829 -1.476 -2.107
H -2.067 -0.130 -3.218
H 2.069 1.883 -0.901
H -0.867 -1.437 0.840
H 2.413 1.320 2.094
H -1.681 -1.201 2.416
C 0.283 0.811 -1.241
Si 1.584 0.562 1.139
O -0.636 1.096 2.568
SMILES: CC#CC[SiH2]C(C)=O